**Conformers of FCSCBr, computed (gas phase, atoms numbered as in the SMILES, hydrogens last, ±0.4 kJ/mol)**

conformer: shape, energy above the lowest (kJ/mol)
- 1: F1-C2-S3-C4 68°; C2-S3-C4-Br5 68°, 0.00
- 2: F1-C2-S3-C4 83°; C2-S3-C4-Br5 -76°, 9.31
- 3: F1-C2-S3-C4 -71°; C2-S3-C4-Br5 -173°, 12.46
- 4: F1-C2-S3-C4 -170°; C2-S3-C4-Br5 -69°, 18.92
- 5: F1-C2-S3-C4 -179°; C2-S3-C4-Br5 180°, 33.20